**Proton affinities (calculated, isolated molecules, 298.15 K, from a machine-learned potential, ±2 kJ/mol)**

**COC(=O)CN(C)C(=O)CC(=O)O**

ion formed,atom,proton affinity (kJ/mol)
COC(=O)CN(C)C(=[OH+])CC(=O)O,O,924

**COC(=O)CN(C)C(=O)CC(C)=O**

ion formed,atom,proton affinity (kJ/mol)
COC(=O)CN(C)C(=[OH+])CC(C)=O,O,936